# Computed proton affinities (isolated molecules, 298.15 K, machine-learned potential, ±0.5 kcal/mol)

## C=Cc1cnc(C=C)cn1

{"ion_formed": "C=Cc1c[nH+]c(C=C)cn1", "atom": "N", "proton_affinity_kcal_per_mol": 217.1}

## CC(C)N1CCC(C(N)=O)CC1=O

{"ion_formed": "CC(C)N1CCC(C(N)=O)CC1=[OH+]", "atom": "O", "proton_affinity_kcal_per_mol": 227.7}
{"ion_formed": "CC(C)N1CCC(C(N)=[OH+])CC1=O", "atom": "O", "proton_affinity_kcal_per_mol": 218.2}